**Calculated conformers (gas phase, atoms numbered as in the SMILES, hydrogens last, from a machine-learned potential, ±0.4 kJ/mol)**

**CC(C)[C@H](O)CC(=O)CC(=O)O**

{"conformer": "1", "shape": "C1-C2-C4-O5 -59°; C2-C4-O5-H21 177°; C2-C4-C6-C7 -180°; C4-C6-C7-O8 -12°; C6-C7-C9-C10 60°; hydrogen bond O5-H···O8 2.04 Å", "energy_above_the_lowest_kj_per_mol": 0.00}
{"conformer": "2", "shape": "C1-C2-C4-O5 63°; C2-C4-O5-H21 168°; C2-C4-C6-C7 -176°; C4-C6-C7-O8 -6°; C6-C7-C9-C10 -177°; hydrogen bond O5-H···O8 2.17 Å; hydrogen bond O12-H···O8 1.74 Å", "energy_above_the_lowest_kj_per_mol": 0.79}
{"conformer": "3", "shape": "C1-C2-C4-O5 58°; C2-C4-O5-H21 159°; C2-C4-C6-C7 -175°; C4-C6-C7-O8 -119°; C6-C7-C9-C10 -102°; hydrogen bond O5-H···O11 1.99 Å", "energy_above_the_lowest_kj_per_mol": 2.12}
{"conformer": "4", "shape": "C1-C2-C4-O5 -64°; C2-C4-O5-H21 170°; C2-C4-C6-C7 -177°; C4-C6-C7-O8 -3°; C6-C7-C9-C10 99°; hydrogen bond O5-H···O8 2.15 Å", "energy_above_the_lowest_kj_per_mol": 2.49}
{"conformer": "5", "shape": "C1-C2-C4-O5 178°; C2-C4-O5-H21 -73°; C2-C4-C6-C7 60°; C4-C6-C7-O8 31°; C6-C7-C9-C10 -59°; hydrogen bond O5-H···O8 2.06 Å", "energy_above_the_lowest_kj_per_mol": 3.18}

**COc1ccc(C/C(C=O)=N/O)cc1**

{"conformer": "1", "shape": "C1-O2-C3-C4 -180°; C5-C6-C7-C8 -72°; C6-C7-C8-C9 -74°; C7-C8-C9-O10 -10°; C8-N11-O12-H23 -180°", "energy_above_the_lowest_kj_per_mol": 0.00}
{"conformer": "2", "shape": "C1-O2-C3-C4 -179°; C5-C6-C7-C8 79°; C6-C7-C8-C9 76°; C7-C8-C9-O10 9°; C8-N11-O12-H23 -180°", "energy_above_the_lowest_kj_per_mol": 0.01}
{"conformer": "3", "shape": "C1-O2-C3-C4 179°; C5-C6-C7-C8 100°; C6-C7-C8-C9 -75°; C7-C8-C9-O10 -9°; C8-N11-O12-H23 -180°", "energy_above_the_lowest_kj_per_mol": 0.68}

**O[C@H](CS)[C@H](O)C1CC1**

{"conformer": "1", "shape": "H10-O1-C2-C3 168°; O1-C2-C3-S4 -63°; C2-C3-S4-H14 54°; O1-C2-C5-O6 -54°; C2-C5-O6-H16 -178°; hydrogen bond O1-H···O6 2.13 Å", "energy_above_the_lowest_kj_per_mol": 0.00}
{"conformer": "2", "shape": "H10-O1-C2-C3 -52°; O1-C2-C3-S4 56°; C2-C3-S4-H14 69°; O1-C2-C5-O6 -55°; C2-C5-O6-H16 45°; hydrogen bond O6-H···O1 2.16 Å", "energy_above_the_lowest_kj_per_mol": 1.04}
{"conformer": "3", "shape": "H10-O1-C2-C3 45°; O1-C2-C3-S4 -52°; C2-C3-S4-H14 -72°; O1-C2-C5-O6 -51°; C2-C5-O6-H16 40°; hydrogen bond O6-H···O1 2.15 Å", "energy_above_the_lowest_kj_per_mol": 2.57}
{"conformer": "4", "shape": "H10-O1-C2-C3 81°; O1-C2-C3-S4 170°; C2-C3-S4-H14 -68°; O1-C2-C5-O6 55°; C2-C5-O6-H16 -162°; hydrogen bond O1-H···O6 2.15 Å", "energy_above_the_lowest_kj_per_mol": 2.77}
{"conformer": "5", "shape": "H10-O1-C2-C3 77°; O1-C2-C3-S4 63°; C2-C3-S4-H14 -51°; O1-C2-C5-O6 57°; C2-C5-O6-H16 -160°; hydrogen bond O1-H···O6 2.21 Å", "energy_above_the_lowest_kj_per_mol": 4.20}

**FC(F)(F)O[C@H]1O[C@H]1c1ccco1**

{"conformer": "1", "shape": "F1-C2-O5-C6 64°; C2-O5-C6-O7 95°; O7-C8-C9-C10 32°", "energy_above_the_lowest_kj_per_mol": 0.00}
{"conformer": "2", "shape": "F1-C2-O5-C6 57°; C2-O5-C6-O7 -170°; O7-C8-C9-C10 27°", "energy_above_the_lowest_kj_per_mol": 2.63}

**FC(F)(F)O[C@H]1O[C@@H]1c1ccco1**

{"conformer": "1", "shape": "F1-C2-O5-C6 -58°; C2-O5-C6-O7 93°; O7-C8-C9-C10 128°", "energy_above_the_lowest_kj_per_mol": 0.00}
{"conformer": "2", "shape": "F1-C2-O5-C6 -55°; C2-O5-C6-O7 96°; O7-C8-C9-C10 -12°", "energy_above_the_lowest_kj_per_mol": 3.44}
{"conformer": "3", "shape": "F1-C2-O5-C6 -60°; C2-O5-C6-O7 -165°; O7-C8-C9-C10 -13°", "energy_above_the_lowest_kj_per_mol": 7.25}
{"conformer": "4", "shape": "F1-C2-O5-C6 -176°; C2-O5-C6-O7 -160°; O7-C8-C9-C10 -11°", "energy_above_the_lowest_kj_per_mol": 7.33}

**CN(C)C[C@H](C(=O)NCC(F)(F)F)C(C)(C)C**

{"conformer": "1", "shape": "C1-N2-C4-C5 -81°; N2-C4-C5-C6 -80°; C4-C5-C6-O7 -116°; C5-C6-N8-C9 -168°; C6-N8-C9-C10 98°; hydrogen bond N8-H···N2 2.05 Å", "energy_above_the_lowest_kj_per_mol": 0.00}
{"conformer": "2", "shape": "C1-N2-C4-C5 -82°; N2-C4-C5-C6 -66°; C4-C5-C6-O7 -54°; C5-C6-N8-C9 -179°; C6-N8-C9-C10 -108°", "energy_above_the_lowest_kj_per_mol": 5.84}
{"conformer": "3", "shape": "C1-N2-C4-C5 179°; N2-C4-C5-C6 -44°; C4-C5-C6-O7 171°; C5-C6-N8-C9 180°; C6-N8-C9-C10 116°; hydrogen bond N8-H···N2 1.93 Å", "energy_above_the_lowest_kj_per_mol": 6.60}
{"conformer": "4", "shape": "C1-N2-C4-C5 -167°; N2-C4-C5-C6 -85°; C4-C5-C6-O7 -47°; C5-C6-N8-C9 178°; C6-N8-C9-C10 -107°", "energy_above_the_lowest_kj_per_mol": 11.11}